## Calculated heats of reaction (gas phase, 298.15 K, machine-learned potential, ±0.03 eV)

{"reaction": "CNC(=O)C(N)B(O)O + methane, C → N-methylacetamide, CNC(C)=O + NCB(O)O", "heat_of_reaction_ev": 0.506}
{"reaction": "CNC(=O)C(N)B(O)O + methane, C → CC(N)B(O)O + CNC=O", "heat_of_reaction_ev": 0.709}
{"reaction": "CNC(=O)C(N)B(O)O + water, O → methylamine, CN + NC(B(O)O)C(=O)O", "heat_of_reaction_ev": 0.397}
{"reaction": "CNC(=O)C(N)B(O)O + chlorine, ClCl → NC(B(O)O)C(=O)NCCl + hydrogen chloride, Cl", "heat_of_reaction_ev": -1.148}
{"reaction": "CNC(=O)C(N)C(=O)O + methane, C → alanine, CC(N)C(=O)O + CNC=O", "heat_of_reaction_ev": 0.557}
{"reaction": "CNC(=O)C(N)C(=O)O → CNC(=O)CN + carbon dioxide, O=C=O", "heat_of_reaction_ev": -0.081}
{"reaction": "CNC(=O)C(N)C(=O)O + chlorine, ClCl → NC(C(=O)O)C(=O)NCCl + hydrogen chloride, Cl", "heat_of_reaction_ev": -1.220}
{"reaction": "CNC(=O)C(N)C(=O)O + methane, C → N-methylacetamide, CNC(C)=O + glycine, NCC(=O)O", "heat_of_reaction_ev": 0.398}
{"reaction": "CNC(=O)C(N)C(=O)O + chlorine, ClCl → CNC(=O)C(N)(Cl)C(=O)O + hydrogen chloride, Cl", "heat_of_reaction_ev": -1.109}
{"reaction": "CNC(=O)C(N)C(=O)O + methylamine, CN → CNC(=O)C(N)C(=O)NC + water, O", "heat_of_reaction_ev": -0.391}
{"reaction": "CNC(=O)C(N)C(=O)O + water, O → methylamine, CN + NC(C(=O)O)C(=O)O", "heat_of_reaction_ev": 0.495}
{"reaction": "CNC(=O)C(N)C(=O)O + methanol, CO → CNC(=O)C(N)C(=O)OC + water, O", "heat_of_reaction_ev": -0.020}
{"reaction": "CNC(=O)C(N)C(C)C + water, O → CC(C)C(N)C(=O)O + methylamine, CN", "heat_of_reaction_ev": 0.372}
{"reaction": "CNC(=O)C(N)C(C)C + chlorine, ClCl → CNC(=O)C(N)(Cl)C(C)C + hydrogen chloride, Cl", "heat_of_reaction_ev": -1.321}
{"reaction": "CNC(=O)C(N)C(C)C + chlorine, ClCl → CC(C)C(N)C(=O)NCCl + hydrogen chloride, Cl", "heat_of_reaction_ev": -1.308}
{"reaction": "CNC(=O)C(N)C(C)C + methane, C → ethane, CC + CCC(N)C(=O)NC", "heat_of_reaction_ev": 0.190}